Calculated enthalpies of isomers (gas phase, 298.15 K)

C11H9F3O (±3 kJ/mol)

| isomer | relative enthalpy (kJ/mol) |
| --- | --- |
| O=C(/C=C/C(F)(F)F)Cc1ccccc1 | 0 |
| FC(F)(F)/C=C/c1cccc([C@@H]2CO2)c1 | 95 |

C16H16O (±1.1 kJ/mol)

| isomer | relative enthalpy (kJ/mol) |
| --- | --- |
| Cc1ccc(CO/C=C\c2ccccc2)cc1 | 0 |
| Cc1ccc(CO/C=C/c2ccccc2)cc1 | 0 |

C11H12FNO (±3 kJ/mol)

| isomer | relative enthalpy (kJ/mol) |
| --- | --- |
| O=C1[C@@H](CF)CC[C@@H]1c1ccncc1 | 0 |
| Cc1ccc(C[C@@](O)(C#N)CF)cc1 | 11 |
| O=C(CC1CC1)Nc1cccc(F)c1 | 21 |
| Nc1ccc(CC(=O)/C=C/CF)cc1 | 36 |